Distorted molecules: computed positions (Å), displacements from the relaxed shape (Å), forces (eV/Å, ±0.009) and work on the way back, half of force times distance (eV); atoms in the order of the SMILES, hydrogens last

C=C[C@H](CCO)C[C@@H](F)C=C

atom x y z dx dy dz Fx Fy Fz work
C1 0.309 -2.535 -1.444 0.032 0.026 -0.025 -3.342 -3.003 2.771 0.127
C2 -0.115 -2.015 -0.270 -0.037 0.015 -0.020 0.562 0.093 -0.170 0.008
C3 0.212 -0.593 0.200 -0.046 0.044 0.006 2.037 -1.310 -1.534 0.080
C4 1.176 -0.715 1.430 -0.014 -0.002 0.020 0.883 1.941 -1.805 0.026
C5 1.613 0.652 2.003 0.020 0.019 0.028 -3.543 0.874 -2.336 0.060
O6 2.084 1.443 0.852 -0.007 0.010 -0.054 1.053 1.933 2.499 0.061
C7 -1.031 0.137 0.478 -0.019 -0.023 -0.035 -1.867 0.280 1.860 0.018
C8 -1.956 0.303 -0.698 -0.014 -0.022 -0.030 0.183 4.106 1.264 0.065
F9 -3.233 0.747 -0.177 -0.041 0.008 0.001 0.974 -0.244 -0.477 0.021
C10 -1.502 1.357 -1.740 0.031 0.036 -0.031 -0.526 -3.240 4.114 0.130
C11 -0.418 2.040 -1.653 0.000 -0.010 0.044 1.504 3.168 -2.273 0.066
H12 0.863 -1.952 -2.060 0.027 0.034 0.086 1.581 1.295 -2.117 0.048
H13 -0.107 -3.586 -1.705 -0.128 -0.007 -0.028 1.253 1.954 0.126 0.089
H14 -0.693 -2.621 0.447 -0.051 0.012 -0.011 0.146 0.260 -0.481 0.000
H15 0.741 -0.066 -0.681 -0.060 0.079 -0.068 -0.526 -0.856 1.496 0.069
H16 2.087 -1.200 1.056 -0.002 0.058 -0.061 -0.294 -0.231 0.308 0.016
H17 0.690 -1.271 2.175 -0.019 0.017 -0.030 -0.465 -0.958 1.121 0.021
H18 0.667 1.168 2.436 -0.074 0.042 -0.014 1.577 -0.672 -0.473 0.069
H19 2.332 0.574 2.743 -0.032 0.084 0.007 1.511 -0.216 1.356 0.029
H20 2.498 2.296 1.274 0.062 0.049 0.000 -1.182 -2.440 -1.376 0.096
H21 -1.637 -0.344 1.329 -0.064 0.016 0.035 0.832 0.425 -1.174 0.044
H22 -0.755 1.114 0.857 0.004 -0.034 -0.040 -0.226 0.385 0.009 0.007
H23 -2.167 -0.554 -1.186 -0.049 0.089 -0.044 -0.601 -3.002 -1.423 0.088
H24 -2.169 1.403 -2.478 0.073 -0.031 0.043 -2.251 0.568 -3.116 0.158
H25 0.291 2.075 -0.881 -0.029 0.101 0.030 0.695 -0.388 1.025 0.014
H26 -0.240 2.782 -2.473 -0.024 0.034 0.023 0.032 -0.721 0.805 0.003

Sum of the work: 1.413 eV. Energy above the relaxed shape: 1.409 eV

O=C1OC[C@H]([SiH3])[C@H]1c1ccc(Cl)cc1

atom x y z dx dy dz Fx Fy Fz work
O1 2.819 -0.857 0.889 0.004 0.022 -0.039 -1.313 0.248 1.255 0.024
C2 1.738 -0.665 1.409 0.003 0.005 0.016 0.610 -0.099 -1.099 0.008
O3 1.529 -0.382 2.723 -0.018 0.016 0.015 1.024 -0.198 -0.445 0.014
C4 0.137 -0.174 2.986 -0.011 0.026 0.007 0.099 -1.314 -0.471 0.019
C5 -0.454 0.214 1.652 0.025 0.038 0.010 -1.463 -2.059 -0.328 0.059
Si6 -2.329 -0.114 1.511 -0.001 0.006 -0.007 0.547 0.300 -0.286 -0.002
C7 0.376 -0.654 0.674 -0.008 0.005 -0.005 0.370 0.001 0.409 0.003
C8 0.449 -0.165 -0.741 0.012 0.005 -0.004 -1.047 -1.046 -0.926 0.007
C9 1.144 0.972 -1.080 -0.010 -0.007 -0.010 0.693 0.366 1.262 0.011
C10 1.156 1.441 -2.372 -0.014 -0.015 0.001 0.014 -0.034 -0.120 0.000
C11 0.468 0.756 -3.344 0.009 -0.019 0.009 0.311 1.000 -0.926 0.012
Cl12 0.494 1.356 -4.986 0.015 -0.003 -0.004 -0.001 -0.113 0.310 0.000
C13 -0.255 -0.365 -3.058 0.005 0.007 -0.009 -0.457 -0.631 -0.504 0.001
C14 -0.269 -0.843 -1.784 -0.006 -0.006 -0.046 0.410 -0.059 2.613 0.061
H15 -0.245 -1.134 3.395 0.009 0.001 0.018 -0.052 0.557 -0.290 0.003
H16 0.072 0.574 3.726 0.005 -0.002 -0.009 -0.135 0.821 0.796 0.005
H17 -0.299 1.231 1.446 -0.028 -0.001 0.001 0.491 1.489 -0.267 0.008
H18 -2.546 -1.551 1.702 0.028 0.015 0.004 -0.053 -0.222 -0.030 0.002
H19 -2.827 0.314 0.164 -0.003 0.007 -0.034 0.103 -0.099 0.444 0.008
H20 -2.988 0.610 2.605 0.036 -0.021 0.025 -0.207 0.120 0.022 0.005
H21 0.033 -1.706 0.663 -0.006 -0.007 -0.024 -0.017 0.365 0.166 0.003
H22 1.728 1.479 -0.292 0.003 -0.020 0.020 -0.345 -0.151 -0.599 0.005
H23 1.697 2.315 -2.617 -0.035 -0.025 0.017 0.447 0.688 -0.256 0.019
H24 -0.794 -0.857 -3.837 0.007 0.035 -0.012 -0.231 -0.247 -0.335 0.003
H25 -0.838 -1.732 -1.488 -0.022 0.004 0.010 0.200 0.316 -0.395 0.004

Sum of the work: 0.283 eV. Energy above the relaxed shape: 0.282 eV

CS(=O)(=O)c1ccc(Br)s1

atom x y z dx dy dz Fx Fy Fz work
C1 -1.455 1.902 0.324 0.050 0.043 -0.112 -3.712 -2.608 8.554 0.628
S2 -1.677 0.105 0.353 0.000 0.000 0.000 0.402 0.655 -0.738 0.000
O3 -2.104 -0.353 1.640 0.000 0.000 0.000 0.038 0.410 -0.056 0.000
O4 -2.413 -0.208 -0.833 0.000 0.000 0.000 -0.134 -0.196 -0.023 0.000
C5 -0.043 -0.461 0.109 0.000 0.000 0.000 0.037 -0.156 0.038 0.000
C6 0.547 -0.717 -1.100 0.000 0.000 0.000 -0.042 0.022 0.026 0.000
C7 1.891 -1.144 -0.960 0.000 0.000 0.000 0.033 0.005 0.002 0.000
C8 2.265 -1.190 0.354 0.000 0.000 0.000 0.016 -0.018 0.004 0.000
Br9 3.930 -1.710 1.017 0.000 0.000 0.000 -0.007 0.008 -0.005 0.000
S10 1.013 -0.743 1.433 0.000 0.000 0.000 0.011 -0.007 -0.019 0.000
H11 -0.870 2.113 1.279 0.000 0.000 0.000 -0.383 -0.012 -1.533 0.000
H12 -1.088 2.219 -0.499 0.000 0.000 0.000 2.442 2.086 -5.493 0.000
H13 -2.510 2.251 0.584 0.000 0.000 0.000 1.306 -0.177 -0.766 0.000
H14 0.020 -0.611 -2.035 0.000 0.000 0.000 0.001 -0.013 -0.006 0.000
H15 2.545 -1.410 -1.775 0.000 0.000 0.000 -0.009 0.002 0.013 0.000

Sum of the work: 0.628 eV. Energy above the relaxed shape: 0.573 eV

NC/C=C/c1cccc(CCO)c1

atom x y z dx dy dz Fx Fy Fz work
N1 -3.531 2.980 -0.884 0.091 -0.042 -0.006 -3.823 2.814 1.012 0.236
C2 -3.587 1.757 -0.143 0.000 0.000 0.000 0.608 -0.961 0.127 0.000
C3 -2.197 1.211 -0.144 0.000 0.000 0.000 0.093 -0.418 0.240 0.000
C4 -1.887 -0.016 -0.576 0.000 0.000 0.000 -0.001 -0.025 -0.016 0.000
C5 -0.552 -0.624 -0.609 0.000 0.000 0.000 0.028 0.006 -0.012 0.000
C6 -0.392 -1.870 -1.217 0.000 0.000 0.000 -0.003 0.002 0.000 0.000
C7 0.859 -2.475 -1.282 0.000 0.000 0.000 0.015 0.006 0.013 0.000
C8 1.966 -1.845 -0.735 0.000 0.000 0.000 0.004 0.012 0.005 0.000
C9 1.835 -0.597 -0.115 0.000 0.000 0.000 0.002 -0.037 -0.017 0.000
C10 3.020 0.050 0.545 0.000 0.000 0.000 0.022 0.019 -0.007 0.000
C11 3.244 -0.505 1.948 0.000 0.000 0.000 -0.035 0.013 -0.003 0.000
O12 2.154 -0.242 2.812 0.000 0.000 0.000 -0.019 -0.006 -0.014 0.000
C13 0.578 -0.005 -0.057 0.000 0.000 0.000 -0.008 0.004 -0.008 0.000
H14 -3.441 2.857 -1.859 0.000 0.000 0.000 0.389 -0.579 -1.130 0.000
H15 -4.537 3.446 -0.811 0.000 0.000 0.000 2.784 -0.996 -0.130 0.000
H16 -4.273 0.995 -0.529 0.000 0.000 0.000 -0.044 0.029 -0.025 0.000
H17 -3.888 1.973 0.884 0.000 0.000 0.000 -0.010 0.127 -0.057 0.000
H18 -1.430 1.888 0.214 0.000 0.000 0.000 -0.032 0.006 -0.007 0.000
H19 -2.689 -0.645 -0.951 0.000 0.000 0.000 0.012 0.005 0.012 0.000
H20 -1.254 -2.364 -1.645 0.000 0.000 0.000 -0.002 0.000 -0.004 0.000
H21 0.967 -3.438 -1.762 0.000 0.000 0.000 -0.002 -0.008 -0.006 0.000
H22 2.941 -2.315 -0.787 0.000 0.000 0.000 -0.012 0.001 0.000 0.000
H23 3.920 -0.125 -0.047 0.000 0.000 0.000 -0.007 -0.004 0.004 0.000
H24 2.870 1.128 0.614 0.000 0.000 0.000 -0.003 -0.004 0.005 0.000
H25 4.108 -0.028 2.406 0.000 0.000 0.000 0.015 0.012 0.007 0.000
H26 3.440 -1.579 1.889 0.000 0.000 0.000 0.005 -0.026 0.001 0.000
H27 1.365 -0.615 2.408 0.000 0.000 0.000 0.027 0.006 0.013 0.000
H28 0.483 0.959 0.426 0.000 0.000 0.000 -0.005 0.002 0.001 0.000

Sum of the work: 0.236 eV. Energy above the relaxed shape: 0.259 eV